Calculated geometry (gas phase, Å, at the energy minimum)

28
C10H16OS
S -0.7913 -1.1441 -1.0063
C -0.4885 0.6152 -1.4170
H 3.3256 -2.6480 1.6238
C 2.3385 -0.7139 2.1382
H -2.9765 -0.3762 -0.3792
H -0.5622 2.6264 1.1384
C 1.7776 0.4332 1.3905
H 2.4870 1.0168 0.8087
H 0.7985 2.4137 0.0231
H -2.9113 -2.1202 -0.7007
H 0.6046 0.6712 -1.4606
C 2.4429 -2.0534 1.4454
H -0.6893 0.3145 -3.5690
O -0.9938 1.4954 -0.4515
H 3.1710 -0.4741 2.7869
H -2.3711 2.0278 -3.9821
H 1.6879 -2.3207 3.5220
C -1.9896 1.8613 -2.9853
C -1.0648 0.9306 -2.7613
C -2.5925 -1.1411 -1.0497
C 1.4698 -1.8559 2.5732
C -0.0311 1.9022 0.5222
C 0.4885 0.7731 1.3501
H -0.2438 0.2112 1.9164
H 2.0269 -2.1212 0.4507
H -2.3716 2.4699 -2.1796
H 0.4238 -1.8200 2.3091
H -2.9652 -0.9735 -2.0566

Structure: C=C[C@@H](OC/C=C/C1CC1)SC

26
C9H13NO3
H 2.3468 2.4176 0.7007
H 2.2494 3.2537 3.0011
C -0.6176 -1.3862 -1.3530
C 1.4787 2.6026 2.6169
H -0.5348 -1.8421 2.0850
H 0.6637 2.3285 3.2691
H 0.6954 -0.6446 -2.9832
C 0.5422 -1.4832 -2.3223
H -1.2273 -0.5001 -1.4501
C -1.4469 -0.0123 1.2648
C -0.7780 -1.3437 1.1553
H 0.0821 -2.8847 0.0486
N 0.0241 1.9135 -0.5299
H -0.5760 -3.3954 -2.2914
O -0.5284 1.0357 1.6431
H -1.9482 0.2754 0.3428
O 0.8431 1.9262 -1.4359
C 0.5067 1.2406 0.7831
H 0.9502 0.3165 0.4053
H -1.3359 -2.1047 -3.3279
C -0.4251 -1.9254 0.0016
H 1.4438 -1.9540 -1.9597
C -0.6637 -2.3435 -2.5189
O -1.1020 2.3667 -0.5783
H -2.1815 -0.0090 2.0648
C 1.5391 2.1518 1.3684

Structure: C=C[C@@H](OC/C=C\C1CC1)[N+](=O)[O-]

36
C12H22OSi
H 1.1606 4.2176 0.0963
C 1.3774 0.5104 -3.3010
H -0.4852 -1.8647 -2.0569
H 0.5866 0.1037 -0.1404
H 1.8660 1.4854 -3.3059
H 1.9705 2.0547 -0.6394
H -0.6050 -3.1558 2.4206
C -1.2196 0.8750 1.4302
C 0.7689 -2.8392 4.1266
C 0.0663 0.9712 -0.5715
H -1.3488 -1.3552 -3.5085
H -0.8670 2.8957 -3.0022
C 0.9221 2.1841 -0.3896
H -1.8242 -1.2448 1.3701
H 1.2349 0.2050 -4.3388
H 2.3651 -2.3396 2.6707
C -0.0381 -1.0642 2.4577
H 0.3927 -3.7153 4.6313
C -1.1138 -1.0791 -2.4794
C 0.1537 -2.4825 2.7950
H -2.0453 -1.0513 -1.9134
H -0.5556 3.5337 0.2582
H 2.0576 -0.2059 -2.8369
H -0.4275 1.4593 1.9076
H -1.5532 1.7508 -4.1592
C -1.0613 -0.5747 1.7539
O -1.2232 1.1070 0.0217
H -2.2943 1.9558 -2.5669
C 0.4852 3.3793 0.0093
H -2.1826 1.2474 1.7796
C -1.3453 1.9206 -3.1019
H 1.0411 -2.0197 4.7747
H 1.7218 -4.0361 2.5166
H 0.7210 -0.3768 2.8254
Si -0.2608 0.5782 -2.4030
C 1.5589 -3.0298 2.8694

Structure: C=C[C@@H](OC/C=C/C1CC1)[Si](C)(C)C

36
C12H22OSi
O 0.5841 1.5313 0.2429
H -0.4422 -0.2615 0.0359
H -2.8722 2.2574 -2.2063
C 1.4336 -0.4301 -0.9376
H 3.5061 -0.6571 -1.2282
H 1.1713 -1.5252 1.8786
C 0.2657 -1.6754 2.4472
H -0.2747 -2.6582 4.3620
C 0.2460 0.3823 -0.5304
C 2.7019 -0.0195 -0.8915
C -1.1359 -0.3882 -3.1502
C 0.2926 -2.7997 3.4541
H -1.5454 -2.9431 2.2229
C 0.9215 1.2213 1.5980
H 1.2800 1.8242 -3.2638
H -1.7211 -1.1448 -2.6247
H -1.4510 -0.6701 3.3073
H -0.1604 2.7088 -3.7772
C -0.5400 -0.4800 2.7462
C -2.2744 1.8487 -1.3903
H 2.9539 0.9624 -0.5147
C -0.4667 -2.9703 2.1759
H -1.7257 -0.0491 -4.0034
Si -0.7161 1.0482 -2.0298
H -0.0574 -3.6242 1.4215
H -0.9840 1.5544 2.6474
H 1.3209 2.1483 2.0063
H 1.7136 0.4713 1.6206
H -2.8915 1.1291 -0.8500
H 1.2066 -1.4182 -1.3265
C 0.3566 2.2869 -2.9140
H -0.2359 -0.8664 -3.5387
H -2.0290 2.6617 -0.7068
C -0.2722 0.7806 2.3857
H 1.2192 -3.3388 3.5736
H 0.6224 3.1031 -2.2419

Structure: C=C[C@@H](OC/C=C\C1CC1)[Si](C)(C)C

33
C12H18O3
H 0.4005 1.5020 -2.0749
H 3.7247 0.8873 0.2297
H -1.1905 2.2079 -2.4013
H 2.4681 -2.2139 -1.8511
H 1.4666 -0.6803 2.0016
C -4.3573 0.5435 1.5029
H -4.4491 -0.5243 1.6289
O -1.4973 -0.1351 -1.3085
H -5.2415 1.1543 1.6100
H 3.3062 -1.5454 0.3970
H 0.0642 3.1864 -1.5871
C 1.3127 -1.1210 1.0185
C 2.8874 0.4587 -0.3168
H -1.3375 -2.7600 1.8972
C 3.1326 -0.0449 -1.7555
C -3.1828 1.0996 1.2226
H -1.1568 0.7081 1.7495
C 2.4362 -0.9806 0.0525
C 0.1436 -1.7071 0.7561
C 2.2001 -1.2381 -1.4527
C -0.9866 -1.7431 1.7324
O -0.7966 1.7999 -0.4037
O -2.1394 -1.0399 1.2697
C -1.3800 0.5890 -0.3593
C -0.3538 2.1937 -1.7078
H -3.0875 2.1697 1.0876
H 1.1692 -1.0105 -1.7250
C -1.9082 0.3189 1.0514
H 2.8614 0.6144 -2.5774
H 2.0397 1.1430 -0.2708
H -0.6637 -1.3242 2.6921
H 4.1633 -0.3694 -1.8890
H -0.0479 -2.1388 -0.2188

Structure: C=C[C@@H](OC/C=C/C1CCC1)C(=O)OC

39
C14H24O
H 0.8775 -1.3738 3.5799
C 1.7669 2.4294 -2.1246
C 1.7070 -2.3457 0.7060
C -1.0267 0.0514 -1.5576
C 1.9413 3.0405 -3.5308
H -2.0427 0.9125 3.3857
C -1.7905 -1.8094 3.1558
C -1.7236 0.5674 2.4013
H -1.1202 1.3551 1.9455
H -2.6061 0.4130 1.7841
H -0.0289 -3.2852 1.4168
H -1.2285 -2.7291 3.3203
H -0.3872 2.4435 -2.4547
C -1.3220 -1.3318 -1.0701
H -2.2278 -1.7193 -1.5354
O -1.5894 -1.3580 0.3271
H 1.7046 3.0961 -1.2672
H 0.9591 0.2815 2.9744
H 2.1794 -1.4267 0.3809
C 0.1226 0.4043 -2.1368
H 0.8938 -0.3527 -2.2708
C 0.9954 1.9434 -4.0627
H -0.4933 -2.0021 -1.3178
H 1.5541 1.0575 -4.3666
H 2.3090 -3.2434 0.6986
C 0.4372 -2.3556 1.1090
H -2.6435 -2.0341 2.5183
C -0.9167 -0.7231 2.5327
H 0.1395 -0.2929 0.7219
C 0.4544 1.7682 -2.6202
C 0.2987 -0.4651 3.4198
H 2.5240 1.6681 -1.9323
H -0.0254 -0.0911 4.3915
H 1.4779 4.0240 -3.5924
H 0.2822 2.2005 -4.8426
C -0.4337 -1.1345 1.1312
H -2.1621 -1.4722 4.1243
H 2.9455 3.0940 -3.9436
H -1.8018 0.7951 -1.3991

Structure: C=C[C@@H](OC/C=C/C1CCC1)C(C)(C)C